Calculated bond dissociation enthalpies (isolated molecules, 298.15 K, ±2 kJ/mol)

CN(C)c1ccc(C(F)F)o1:

bond,radicals formed,bond dissociation enthalpy (kJ/mol)
C-N,[CH3] + C[N]c1ccc(C(F)F)o1,262.0
C-N,C[N]C + FC(F)c1cc[c]o1,442.9
C-C,CN(C)c1cc[c]o1 + F[CH]F,475.2
C-F,CN(C)c1ccc([CH]F)o1 + [F],439.7
C-H,[CH2]N(C)c1ccc(C(F)F)o1 + [H],386.8
C-H,CN(C)c1[c]cc(C(F)F)o1 + [H],505.5
C-H,CN(C)c1c[c]c(C(F)F)o1 + [H],500.8
C-H,CN(C)c1ccc([C](F)F)o1 + [H],392.1

CN(C)c1ccc(C2CC2)o1:

bond,radicals formed,bond dissociation enthalpy (kJ/mol)
C-N,[CH3] + C[N]c1ccc(C2CC2)o1,251.5
C-N,C[N]C + [c]1ccc(C2CC2)o1,434.9
C-C,CN(C)c1cc[c]o1 + [CH]1CC1,509.1
C-H,[CH2]N(C)c1ccc(C2CC2)o1 + [H],385.3
C-H,CN(C)c1[c]cc(C2CC2)o1 + [H],502.4
C-H,CN(C)c1c[c]c(C2CC2)o1 + [H],499.6
C-H,CN(C)c1ccc([C]2CC2)o1 + [H],394.7
C-H,CN(C)c1ccc(C2[CH]C2)o1 + [H],453.4